Reaction enthalpies from bond strengths, calculated (gas phase, 298.15 K, bond dissociation enthalpies in kcal/mol, ±0.5 kcal/mol):

NC1CC(S)OC1=O + ClCl (chlorine) -> Cl (hydrogen chloride) + NC1C(=O)OC(S)C1Cl; broken H-C in NC1CC(S)OC1=O 99.8, Cl-Cl in ClCl (chlorine) 57.8; formed H-Cl in Cl (hydrogen chloride) 103.0, C-Cl in NC1C(=O)OC(S)C1Cl 81.8; ΔH 157.6 - 184.8 = -27.2 kcal/mol